Weakest bonds of unstable molecules, calculated (gas phase, 298.15 K, from a machine-learned potential, ±0.02 eV)

molecule: weakest bond, bond dissociation enthalpy (eV)
CC(C)CN(C)[N+](=O)[O-]: N-N, 2.043
COCC(=O)CO[N+](=O)[O-]: N-O, 1.777
O=C(CC1CO1)OO: O-O, 2.009